Distorted molecules, calculated positions (Å) and forces (eV/Å, ±0.009). Atoms in the order of the SMILES, hydrogens last

CS(=O)(=O)C[SiH2]c1ccc(N)cc1:

Energy above the relaxed shape: 1.965 eV

26
positions, forces
C -0.304 1.909 1.473 1.039 -0.249 -0.008
S 0.624 0.955 2.715 3.245 9.740 -2.058
O 0.935 1.945 3.728 -0.525 -1.110 -0.053
O 0.022 -0.215 2.936 -4.669 -7.621 2.375
C 2.055 0.571 1.907 3.699 0.807 -2.008
Si 1.964 -0.958 0.728 -0.237 1.058 -0.248
C 0.505 -0.848 -0.481 2.049 0.653 1.545
C 0.697 -0.203 -1.727 -0.731 -2.629 3.515
C -0.331 -0.180 -2.555 -2.422 1.272 -1.688
C -1.614 -0.595 -2.172 -0.763 0.589 -3.242
N -2.755 -0.365 -3.118 0.422 -0.881 8.302
C -1.723 -1.223 -0.967 -3.480 0.380 -0.214
C -0.750 -1.257 -0.055 2.657 -0.963 0.643
H -0.487 1.318 0.574 -0.231 -0.074 0.299
H -1.191 2.184 2.008 -0.609 0.168 -0.008
H 0.263 2.807 1.175 -0.176 -0.408 0.456
H 2.478 1.497 1.327 -0.904 -1.499 1.144
H 2.835 0.362 2.695 -0.810 0.100 -0.649
H 3.272 -1.053 0.018 -0.251 0.148 0.009
H 1.872 -2.043 1.654 -0.192 -0.867 0.345
H 1.650 0.047 -1.963 2.532 1.073 -1.007
H -0.205 0.361 -3.452 -0.107 0.262 -1.215
H -3.490 -1.013 -2.864 0.029 0.222 -0.607
H -2.516 -0.328 -4.001 1.445 -0.079 -5.345
H -2.683 -1.518 -0.622 -0.918 -0.436 -0.079
H -0.873 -1.764 0.901 -0.088 0.343 -0.202

OC(O)(CF)C1CC1:

Energy above the relaxed shape: 0.625 eV

17
positions, forces
O -0.649 -1.442 -0.102 -0.024 0.018 -0.020
C 0.397 -0.605 0.311 0.078 -0.086 -0.370
O 1.646 -1.165 -0.018 0.016 -0.034 0.022
C 0.387 -0.466 1.822 0.024 0.064 0.026
F 0.326 -1.728 2.394 -0.007 0.015 -0.031
C 0.221 0.738 -0.343 -0.211 0.804 -1.130
C -1.145 1.304 -0.590 1.074 0.329 -0.936
C -0.264 0.902 -1.824 -4.283 -7.327 6.151
H -0.580 -2.245 0.424 -0.003 -0.017 0.004
H 1.672 -1.242 -0.976 -0.012 0.015 0.021
H 1.297 0.021 2.166 -0.023 -0.008 -0.006
H -0.496 0.087 2.135 -0.006 0.004 0.007
H 1.008 1.434 -0.089 -0.016 0.041 0.227
H -1.274 2.369 -0.469 -0.022 0.014 0.219
H -1.986 0.693 -0.306 -0.007 -0.087 -0.313
H -0.630 -0.111 -2.204 0.746 1.744 0.046
H 0.122 1.545 -2.408 2.675 4.511 -3.917

CC/C(=N\CCC(C)=O)OC:

Energy above the relaxed shape: 0.368 eV

26
positions, forces
C 0.272 1.107 2.995 -0.704 -1.822 1.201
C -1.028 0.885 2.181 1.473 0.120 -0.581
C -0.799 1.397 0.773 -0.532 0.174 2.086
N -0.429 0.752 -0.224 1.039 -0.849 -1.409
C -0.138 -0.681 -0.073 -1.899 0.284 -0.891
C 0.419 -1.228 -1.365 -0.730 1.181 -1.896
C 0.683 -2.690 -1.374 0.273 -1.327 0.675
C 1.247 -3.325 -2.641 -1.446 1.892 -0.101
O 0.471 -3.382 -0.383 0.078 0.533 -0.685
O -1.001 2.727 0.751 0.081 0.353 -1.224
C -0.736 3.309 -0.562 -1.245 0.049 1.485
H 1.136 0.578 2.559 -0.448 0.208 0.130
H 0.118 0.718 4.050 0.264 0.327 -1.216
H 0.500 2.131 3.092 0.260 1.202 -0.092
H -1.258 -0.166 2.144 -0.160 -0.329 0.056
H -1.847 1.424 2.600 -0.518 0.341 0.420
H -1.111 -1.176 0.141 0.706 -0.077 -0.022
H 0.536 -0.901 0.712 0.655 -0.092 0.988
H -0.302 -0.999 -2.235 0.833 -0.347 1.215
H 1.325 -0.675 -1.684 -0.255 -0.296 0.316
H 2.129 -2.809 -2.956 0.689 0.189 -0.109
H 1.390 -4.344 -2.502 0.450 -1.683 0.360
H 0.522 -3.190 -3.453 0.052 0.024 0.127
H -0.965 4.352 -0.440 -0.024 0.348 -0.004
H -1.384 2.857 -1.287 -0.179 -0.198 -0.381
H 0.272 3.156 -0.808 1.287 -0.204 -0.447

C=C[C@@H](S)OC/C=C/[S@@](C)=O:

Energy above the relaxed shape: 1.526 eV

23
positions, forces
C 0.654 -2.732 1.579 -2.427 1.811 3.271
C 1.226 -2.813 0.449 4.598 -6.370 -2.708
C 1.179 -2.047 -0.778 2.333 1.973 -0.941
S 0.615 -2.956 -2.223 -0.408 -0.391 0.073
O 0.470 -0.887 -0.523 -0.766 0.188 0.341
C 0.623 0.176 -1.433 4.068 -1.061 1.144
C -0.141 1.299 -0.992 -0.832 2.576 -3.071
C -1.107 1.341 -0.120 -0.171 0.067 1.578
S -2.051 2.822 0.072 -0.109 -0.204 0.484
C -1.392 3.240 1.825 0.496 -0.188 -2.540
O -1.546 3.763 -0.966 0.063 -0.028 0.874
H 0.098 -1.812 1.697 -0.478 0.000 0.496
H 0.662 -3.420 2.425 0.397 0.131 -0.595
H 1.938 -3.855 0.315 -1.931 2.907 0.058
H 2.276 -1.782 -1.087 -1.578 -0.315 0.525
H -0.474 -3.402 -1.578 -0.065 -0.088 -0.256
H 0.516 -0.188 -2.432 -0.799 0.135 -0.852
H 1.753 0.480 -1.399 -1.494 -0.319 -0.082
H -0.100 2.207 -1.661 0.262 -0.875 0.719
H -1.228 0.556 0.592 -0.569 -0.454 0.360
H -0.317 3.373 1.648 -0.382 0.371 0.382
H -1.581 2.443 2.506 -0.265 -0.701 0.290
H -1.977 4.099 2.051 0.057 0.832 0.449